Conformers, computed (isolated molecules, atoms numbered as in the SMILES, hydrogens last, machine-learned potential, ±0.4 kJ/mol)

C#CCC[SiH2]Cl

conformer  shape                                   ΔE (kJ/mol)
1          C2-C3-C4-Si5 61°; C3-C4-Si5-Cl6 54°     0.0
2          C2-C3-C4-Si5 -179°; C3-C4-Si5-Cl6 -60°  0.7
3          C2-C3-C4-Si5 -58°; C3-C4-Si5-Cl6 -163°  1.9
4          C2-C3-C4-Si5 -180°; C3-C4-Si5-Cl6 180°  3.3
5          C2-C3-C4-Si5 59°; C3-C4-Si5-Cl6 -91°    6.0

13
C#CCC[SiH2]Cl conformer 1, 0.0 kJ/mol
C 0.5671 -2.3721 -0.9443
C 0.4649 -1.1771 -1.0652
C 0.3152 0.2732 -1.1727
C -0.7018 0.8347 -0.1671
Si -0.2719 0.5589 1.6247
Cl 1.6216 1.2858 1.9550
H 0.6693 -3.4238 -0.8453
H 0.0084 0.5230 -2.1886
H 1.2876 0.7406 -1.0114
H -0.8034 1.9108 -0.3242
H -1.6854 0.3933 -0.3480
H -0.2753 -0.8607 2.0011
H -1.1964 1.3135 2.4862

13
C#CCC[SiH2]Cl conformer 2, 0.7 kJ/mol
C -0.1245 -2.9890 1.0409
C 0.2192 -1.8798 0.7178
C 0.6070 -0.5304 0.3120
C -0.5697 0.2633 -0.2733
Si -0.1038 1.9768 -0.8225
Cl 0.6087 3.0268 0.7921
H -0.4208 -3.9661 1.3305
H 1.0171 -0.0039 1.1749
H 1.4129 -0.6015 -0.4212
H -1.3720 0.3329 0.4636
H -0.9830 -0.2692 -1.1341
H 0.9745 1.9363 -1.8248
H -1.2656 2.7038 -1.3559

13
C#CCC[SiH2]Cl conformer 3, 1.9 kJ/mol
C -1.8516 0.1227 -1.8407
C -1.3992 0.4806 -0.7823
C -0.8046 0.8821 0.4926
C 0.7060 0.6039 0.5459
Si 1.1470 -1.1862 0.2594
Cl 3.0740 -1.4748 0.9132
H -2.2597 -0.1877 -2.7704
H -0.9967 1.9427 0.6579
H -1.3080 0.3428 1.2967
H 1.0921 0.8918 1.5256
H 1.2262 1.2159 -0.1931
H 0.2671 -2.0623 1.0520
H 1.1075 -1.5715 -1.1568

13
C#CCC[SiH2]Cl conformer 4, 3.3 kJ/mol
C 3.1130 -0.3997 0.4923
C 1.9953 -0.4522 0.0451
C 0.6254 -0.4927 -0.4631
C -0.3299 0.3676 0.3795
Si -2.0778 0.3171 -0.2534
Cl -3.2667 1.4905 0.9333
H 4.0993 -0.3601 0.8820
H 0.6245 -0.1522 -1.5002
H 0.2870 -1.5304 -0.4754
H 0.0160 1.4027 0.3892
H -0.3175 0.0257 1.4159
H -2.1552 0.8381 -1.6286
H -2.6133 -1.0543 -0.2166

CC(=O)c1ccc(C)nn1

conformer  shape             ΔE (kJ/mol)
1          C1-C2-C4-C5 180°  0.0
2          C1-C2-C4-C5 2°    30.2

18
CC(=O)c1ccc(C)nn1 conformer 1, 0.0 kJ/mol
C -2.8003 0.1400 -1.7176
C -2.2816 -0.4698 -0.4502
O -2.9686 -1.1461 0.2869
C -0.8444 -0.2253 -0.0887
C -0.3182 -0.7698 1.0872
C 0.9993 -0.5047 1.3544
C 1.7100 0.2858 0.4385
C 3.1497 0.6283 0.6577
N 1.1487 0.7742 -0.6675
N -0.1333 0.5153 -0.9296
H -2.6725 1.2207 -1.6909
H -3.8470 -0.1221 -1.8319
H -2.2183 -0.2167 -2.5657
H -0.9505 -1.3651 1.7286
H 1.4899 -0.8845 2.2400
H 3.2750 1.1726 1.5933
H 3.5070 1.2429 -0.1625
H 3.7549 -0.2758 0.7179

18
CC(=O)c1ccc(C)nn1 conformer 2, 30.2 kJ/mol
C 2.4658 1.7381 1.1205
C 1.4199 0.8557 1.7579
O 1.3895 0.6726 2.9504
C 0.4096 0.2070 0.8413
C 0.4499 0.3782 -0.5450
C -0.5133 -0.2585 -1.2911
C -1.4620 -1.0256 -0.6120
C -2.5516 -1.7524 -1.3347
N -1.4489 -1.1499 0.7202
N -0.5185 -0.5386 1.4414
H 3.0676 1.1708 0.4100
H 1.9994 2.5611 0.5783
H 3.1052 2.1331 1.9026
H 1.2088 0.9867 -1.0134
H -0.5449 -0.1742 -2.3684
H -3.1740 -2.2795 -0.6185
H -2.1333 -2.4699 -2.0402
H -3.1692 -1.0548 -1.8996

Nc1ccc([C@@H]2CN2C(=O)O)cc1

conformer  shape                                                                       ΔE (kJ/mol)
1          H14-N1-C2-C3 156°; C4-C5-C6-C7 52°; C7-N8-C9-O10 -41°; N8-C9-O11-H21 177°   0.0
2          H14-N1-C2-C3 27°; C4-C5-C6-C7 -128°; C7-N8-C9-O10 -44°; N8-C9-O11-H21 176°  0.2
3          H14-N1-C2-C3 -25°; C4-C5-C6-C7 17°; C7-N8-C9-O10 37°; N8-C9-O11-H21 -179°   3.5
4          H14-N1-C2-C3 -26°; C4-C5-C6-C7 43°; C7-N8-C9-O10 -22°; N8-C9-O11-H21 4°     7.7
5          H14-N1-C2-C3 27°; C4-C5-C6-C7 107°; C7-N8-C9-O10 31°; N8-C9-O11-H21 1°      18.2